**Calculated reaction energies (isolated molecules, 298.15 K, from a machine-learned potential, ±0.03 eV)**

| reaction | type | heat of reaction (eV) |
| --- | --- | --- |
| CN(C)c1cccc(CC(N)=O)c1 + nitric acid (O[N+](=O)[O-]) = CN(C)c1cccc(CC(N)=O)c1[N+](=O)[O-] + water (O) | nitration of the aromatic ring with nitric acid | -1.119 |
| CN(C)c1cccc(CC(N)=O)c1 + methane (C) = acetamide (CC(N)=O) + Cc1cccc(N(C)C)c1 | exchange of groups with methane | 0.166 |
| C=Cc1cccc(NCCC)c1 + hydrogen chloride (Cl) = CCCNc1cccc(C(C)Cl)c1 | addition of hydrogen chloride to the C=C bond | -0.635 |
| C=Cc1cccc(NCCC)c1 + chlorine (ClCl) = C=Cc1cccc(NCCCCl)c1 + hydrogen chloride (Cl) | chlorination of a saturated carbon | -1.281 |
| COC(=O)c1c[nH]c2cc(NC(C)=O)ccc12 + water (O) = acetic acid (CC(=O)O) + COC(=O)c1c[nH]c2cc(N)ccc12 | hydrolysis of the C(=O)-N bond | 0.134 |
| COC(=O)c1c[nH]c2cc(NC(C)=O)ccc12 + methane (C) = CC(=O)Nc1ccc2c(C)c[nH]c2c1 + methyl formate (COC=O) | exchange of groups with methane | 0.539 |
| O=[N+]([O-])C1CN(F)CCO1 + chlorine (ClCl) = O=[N+]([O-])C1CN(F)C(Cl)CO1 + hydrogen chloride (Cl) | chlorination of a saturated carbon | -1.175 |
| O=[N+]([O-])C1CN(F)CCO1 + 3 hydrogen ([H][H]) = NC1CN(F)CCO1 + 2 water (O) | reduction of the nitro group with hydrogen | -4.832 |
| N#CCC#CCCCl + methane (C) = CCC#CCC#N + chloromethane (CCl) | exchange of groups with methane | 0.155 |
| N#CCC#CCCCl + water (O) = NC(=O)CC#CCCCl | addition of water to the C≡N bond | -0.992 |
| C=Cc1ccc(C(=O)OC)cc1 + nitric acid (O[N+](=O)[O-]) = C=Cc1ccc(C(=O)OC)c([N+](=O)[O-])c1 + water (O) | nitration of the aromatic ring with nitric acid | -1.025 |
| C=Cc1ccc(C(=O)OC)cc1 + chlorine (ClCl) = C=Cc1ccc(C(=O)OC)c(Cl)c1 + hydrogen chloride (Cl) | chlorination of the aromatic ring | -1.042 |